Reaction thermochemistry (calculated, isolated molecules, 298.15 K, ±0.4 to 1.1 kcal/mol)

{"reaction": "CC(C)(C)N1CCN(N)CC1Cl + Cl ⇌ CC(C)(C)N1CCN(N)CC1 + ClCl", "type": "reverse of the chlorination of a saturated carbon", "delta_h_kcal_per_mol": 34.9}
{"reaction": "CC + CC(C)N1CCN(N)CC1 ⇌ CC(C)(C)N1CCN(N)CC1 + C", "type": "reverse of the exchange of groups with methane", "delta_h_kcal_per_mol": -3.6}
{"reaction": "CC(C)(CCl)N1CCN(N)CC1 + Cl ⇌ CC(C)(C)N1CCN(N)CC1 + ClCl", "type": "reverse of the chlorination of a saturated carbon", "delta_h_kcal_per_mol": 27.9}
{"reaction": "C=C(COC=CC(C)=NO)P(C)C + O ⇌ C=C(COC=CC(C)=O)P(C)C + NO", "type": "reverse of the oxime formation", "delta_h_kcal_per_mol": 11.0}
{"reaction": "C=C(COC=CC(C)=O)P(C)CCl + Cl ⇌ C=C(COC=CC(C)=O)P(C)C + ClCl", "type": "reverse of the chlorination of a saturated carbon", "delta_h_kcal_per_mol": 27.4}
{"reaction": "CC(=O)C=COCC(CBr)P(C)C ⇌ C=C(COC=CC(C)=O)P(C)C + Br", "type": "reverse of the addition of hydrogen bromide to the C=C bond", "delta_h_kcal_per_mol": 16.7}
{"reaction": "CC(=O)C=COCC(C)P(C)C ⇌ C=C(COC=CC(C)=O)P(C)C + [H][H]", "type": "reverse of the hydrogenation of the C=C bond", "delta_h_kcal_per_mol": 30.0}
{"reaction": "COC(=O)c1csc([N+](=O)[O-])c1CO + O ⇌ COC(=O)c1cscc1CO + O[N+](=O)[O-]", "type": "reverse of the nitration of the aromatic ring with nitric acid", "delta_h_kcal_per_mol": 22.9}
{"reaction": "COC(=O)c1cscc1C=O + [H][H] ⇌ COC(=O)c1cscc1CO", "type": "reverse of the loss of hydrogen from the alcohol", "delta_h_kcal_per_mol": -18.7}
{"reaction": "CO + COC(=O)c1cscc1C ⇌ COC(=O)c1cscc1CO + C", "type": "reverse of the exchange of groups with methane", "delta_h_kcal_per_mol": -6.9}
{"reaction": "COC(=O)c1cscc1C(O)Cl + Cl ⇌ COC(=O)c1cscc1CO + ClCl", "type": "reverse of the chlorination of a saturated carbon", "delta_h_kcal_per_mol": 32.9}
{"reaction": "N#CBC(Cl)Cl + Cl ⇌ N#CBCCl + ClCl", "type": "reverse of the chlorination of a saturated carbon", "delta_h_kcal_per_mol": 24.6}
{"reaction": "N#CBCO + Cl ⇌ N#CBCCl + O", "type": "reverse of the exchange of chlorine for hydroxyl", "delta_h_kcal_per_mol": -8.1}
{"reaction": "NC(=O)BCCl ⇌ N#CBCCl + O", "type": "reverse of the addition of water to the C≡N bond", "delta_h_kcal_per_mol": 8.2}
{"reaction": "COC(=O)C(CCN)C(=O)NCC(C)C ⇌ COC(=O)C(CCN)C(=O)NCC1CC1 + [H][H]", "type": "reverse of the opening of the three-membered ring with hydrogen", "delta_h_kcal_per_mol": 39.1}
{"reaction": "COC(=O)C(CCN)C(=O)NC(Cl)C1CC1 + Cl ⇌ COC(=O)C(CCN)C(=O)NCC1CC1 + ClCl", "type": "reverse of the chlorination of a saturated carbon", "delta_h_kcal_per_mol": 30.8}
{"reaction": "CO + NCCC(C(=O)O)C(=O)NCC1CC1 ⇌ COC(=O)C(CCN)C(=O)NCC1CC1 + O", "type": "reverse of the hydrolysis of the C(=O)-O bond", "delta_h_kcal_per_mol": -3.3}
{"reaction": "CC1CC1 + CNC(=O)C(CCN)C(=O)OC ⇌ COC(=O)C(CCN)C(=O)NCC1CC1 + C", "type": "reverse of the exchange of groups with methane", "delta_h_kcal_per_mol": -4.3}
{"reaction": "CSc1cocc1C=Nc1cc(CO)ccc1C(O)C#N ⇌ CSc1cocc1C=Nc1cc(CO)ccc1C=O + C#N", "type": "reverse of the addition of hydrogen cyanide to the carbonyl group", "delta_h_kcal_per_mol": 13.3}
{"reaction": "CSc1cocc1C=Nc1cc(CO)ccc1CO ⇌ CSc1cocc1C=Nc1cc(CO)ccc1C=O + [H][H]", "type": "reverse of the hydrogenation of the C=O bond", "delta_h_kcal_per_mol": 16.9}
{"reaction": "CSc1cocc1CNc1cc(CO)ccc1C=O ⇌ CSc1cocc1C=Nc1cc(CO)ccc1C=O + [H][H]", "type": "reverse of the hydrogenation of the C=N bond", "delta_h_kcal_per_mol": 26.9}
{"reaction": "COC(O)c1ccc(CO)cc1N=Cc1cocc1SC ⇌ CSc1cocc1C=Nc1cc(CO)ccc1C=O + CO", "type": "reverse of the addition of methanol to the carbonyl group", "delta_h_kcal_per_mol": 9.6}
{"reaction": "OCCC(=S)CBr ⇌ C=CC(=S)CBr + O", "type": "reverse of the addition of water to the C=C bond", "delta_h_kcal_per_mol": 7.1}
{"reaction": "CCC(=S)CBr ⇌ C=CC(=S)CBr + [H][H]", "type": "reverse of the hydrogenation of the C=C bond", "delta_h_kcal_per_mol": 28.0}
{"reaction": "CC(Br)C(=S)CBr ⇌ C=CC(=S)CBr + Br", "type": "reverse of the addition of hydrogen bromide to the C=C bond", "delta_h_kcal_per_mol": 15.8}
{"reaction": "CC(Cl)C(=S)CBr ⇌ C=CC(=S)CBr + Cl", "type": "reverse of the addition of hydrogen chloride to the C=C bond", "delta_h_kcal_per_mol": 13.1}
{"reaction": "CC=O + Cc1ccc(-c2ccccc2)nn1 ⇌ CC(=O)c1ccc(-c2ccccc2)nn1 + C", "type": "reverse of the exchange of groups with methane", "delta_h_kcal_per_mol": -9.4}
{"reaction": "CC(O)(O)c1ccc(-c2ccccc2)nn1 ⇌ CC(=O)c1ccc(-c2ccccc2)nn1 + O", "type": "reverse of the hydration of the carbonyl group", "delta_h_kcal_per_mol": 4.7}
{"reaction": "CC(=NO)c1ccc(-c2ccccc2)nn1 + O ⇌ CC(=O)c1ccc(-c2ccccc2)nn1 + NO", "type": "reverse of the oxime formation", "delta_h_kcal_per_mol": 11.3}
{"reaction": "CN=C(C)c1ccc(-c2ccccc2)nn1 + O ⇌ CC(=O)c1ccc(-c2ccccc2)nn1 + CN", "type": "reverse of the imine formation with methylamine", "delta_h_kcal_per_mol": -2.5}
{"reaction": "C[Si](C)(CCl)Cc1nnns1 + Cl ⇌ C[Si](C)(C)Cc1nnns1 + ClCl", "type": "reverse of the chlorination of a saturated carbon", "delta_h_kcal_per_mol": 26.1}
{"reaction": "C[Si](C)(C)C + Cc1nnns1 ⇌ C[Si](C)(C)Cc1nnns1 + C", "type": "reverse of the exchange of groups with methane", "delta_h_kcal_per_mol": -3.8}
{"reaction": "C[Si](C)(C)C(Cl)c1nnns1 + Cl ⇌ C[Si](C)(C)Cc1nnns1 + ClCl", "type": "reverse of the chlorination of a saturated carbon", "delta_h_kcal_per_mol": 25.7}
{"reaction": "COC(=O)c1c([N+](=O)[O-])ccnc1Cn1ncnc1OC + O ⇌ COC(=O)c1cccnc1Cn1ncnc1OC + O[N+](=O)[O-]", "type": "reverse of the nitration of the aromatic ring with nitric acid", "delta_h_kcal_per_mol": 24.4}
{"reaction": "CO + COc1ncnn1Cc1ncccc1C(=O)O ⇌ COC(=O)c1cccnc1Cn1ncnc1OC + O", "type": "reverse of the hydrolysis of the C(=O)-O bond", "delta_h_kcal_per_mol": -5.6}
{"reaction": "COC(=O)c1cc(Cl)cnc1Cn1ncnc1OC + Cl ⇌ COC(=O)c1cccnc1Cn1ncnc1OC + ClCl", "type": "reverse of the chlorination of the aromatic ring", "delta_h_kcal_per_mol": 27.7}
{"reaction": "COC(=O)c1cccnc1Cn1nc(Cl)nc1OC + Cl ⇌ COC(=O)c1cccnc1Cn1ncnc1OC + ClCl", "type": "reverse of the chlorination of the aromatic ring", "delta_h_kcal_per_mol": 27.8}
{"reaction": "NC(Cl)c1cc(-c2ccccc2)nc(Br)n1 + Cl ⇌ NCc1cc(-c2ccccc2)nc(Br)n1 + ClCl", "type": "reverse of the chlorination of a saturated carbon", "delta_h_kcal_per_mol": 33.3}
{"reaction": "NCc1cc(-c2ccccc2Cl)nc(Br)n1 + Cl ⇌ NCc1cc(-c2ccccc2)nc(Br)n1 + ClCl", "type": "reverse of the chlorination of the aromatic ring", "delta_h_kcal_per_mol": 26.2}
{"reaction": "NCc1cc(-c2ccccc2)nc(Cl)n1 + Br ⇌ NCc1cc(-c2ccccc2)nc(Br)n1 + Cl", "type": "reverse of the exchange of bromine for chlorine", "delta_h_kcal_per_mol": -0.3}
{"reaction": "NCc1cc(-c2ccc([N+](=O)[O-])cc2)nc(Br)n1 + O ⇌ NCc1cc(-c2ccccc2)nc(Br)n1 + O[N+](=O)[O-]", "type": "reverse of the nitration of the aromatic ring with nitric acid", "delta_h_kcal_per_mol": 29.8}
{"reaction": "O=[N+]([O-])c1cc(Cl)cc(S(=O)(=O)NCCl)c1 + O ⇌ O=S(=O)(NCCl)c1cccc(Cl)c1 + O[N+](=O)[O-]", "type": "reverse of the nitration of the aromatic ring with nitric acid", "delta_h_kcal_per_mol": 27.0}
{"reaction": "O=S(=O)(NCO)c1cccc(Cl)c1 + Cl ⇌ O=S(=O)(NCCl)c1cccc(Cl)c1 + O", "type": "reverse of the exchange of chlorine for hydroxyl", "delta_h_kcal_per_mol": -0.9}
{"reaction": "O=S(=O)(NC(Cl)Cl)c1cccc(Cl)c1 + Cl ⇌ O=S(=O)(NCCl)c1cccc(Cl)c1 + ClCl", "type": "reverse of the chlorination of a saturated carbon", "delta_h_kcal_per_mol": 24.5}
{"reaction": "O=S(=O)(NCCl)c1cc(Cl)ccc1Cl + Cl ⇌ O=S(=O)(NCCl)c1cccc(Cl)c1 + ClCl", "type": "reverse of the chlorination of the aromatic ring", "delta_h_kcal_per_mol": 26.6}